Calculated enthalpies of homolysis (isolated molecules, 298.15 K, ±2 kJ/mol)

OB(O)C1OC1c1ccc(F)cc1:

{"bond": "C-H", "radicals_formed": "OB(O)[C]1OC1c1ccc(F)cc1 + [H] (hydrogen atom)", "enthalpy_of_homolysis_kj_per_mol": 405}
{"bond": "C-H", "radicals_formed": "OB(O)C1O[C]1c1ccc(F)cc1 + [H] (hydrogen atom)", "enthalpy_of_homolysis_kj_per_mol": 406}
{"bond": "C-B", "radicals_formed": "O[B]O + Fc1ccc(C2[CH]O2)cc1", "enthalpy_of_homolysis_kj_per_mol": 458}
{"bond": "C-C", "radicals_formed": "OB(O)C1[CH]O1 + Fc1cc[c]cc1", "enthalpy_of_homolysis_kj_per_mol": 463}
{"bond": "C-H", "radicals_formed": "OB(O)C1OC1c1[c]cc(F)cc1 + [H] (hydrogen atom)", "enthalpy_of_homolysis_kj_per_mol": 477}
{"bond": "C-H", "radicals_formed": "OB(O)C1OC1c1c[c]c(F)cc1 + [H] (hydrogen atom)", "enthalpy_of_homolysis_kj_per_mol": 482}
{"bond": "O-H", "radicals_formed": "[O]B(O)C1OC1c1ccc(F)cc1 + [H] (hydrogen atom)", "enthalpy_of_homolysis_kj_per_mol": 487}
{"bond": "C-F", "radicals_formed": "OB(O)C1OC1c1cc[c]cc1 + [F] (fluorine atom)", "enthalpy_of_homolysis_kj_per_mol": 530}
{"bond": "B-O", "radicals_formed": "[OH] (hydroxyl radical) + O[B]C1OC1c1ccc(F)cc1", "enthalpy_of_homolysis_kj_per_mol": 636}

COC1CCC(C)CC1:

{"bond": "C-O", "radicals_formed": "[CH3] (methyl radical) + CC1CCC([O])CC1", "enthalpy_of_homolysis_kj_per_mol": 349}
{"bond": "C-O", "radicals_formed": "C[O] (methoxy radical) + CC1CC[CH]CC1", "enthalpy_of_homolysis_kj_per_mol": 362}
{"bond": "C-C", "radicals_formed": "COC1CC[CH]CC1 + [CH3] (methyl radical)", "enthalpy_of_homolysis_kj_per_mol": 374}
{"bond": "C-H", "radicals_formed": "CO[C]1CCC(C)CC1 + [H] (hydrogen atom)", "enthalpy_of_homolysis_kj_per_mol": 398}
{"bond": "C-H", "radicals_formed": "[CH2]OC1CCC(C)CC1 + [H] (hydrogen atom)", "enthalpy_of_homolysis_kj_per_mol": 399}
{"bond": "C-H", "radicals_formed": "COC1CC[C](C)CC1 + [H] (hydrogen atom)", "enthalpy_of_homolysis_kj_per_mol": 408}
{"bond": "C-H", "radicals_formed": "COC1C[CH]C(C)CC1 + [H] (hydrogen atom)", "enthalpy_of_homolysis_kj_per_mol": 414}
{"bond": "C-H", "radicals_formed": "COC1[CH]CC(C)CC1 + [H] (hydrogen atom)", "enthalpy_of_homolysis_kj_per_mol": 416}
{"bond": "C-H", "radicals_formed": "[CH2]C1CCC(OC)CC1 + [H] (hydrogen atom)", "enthalpy_of_homolysis_kj_per_mol": 426}

COC(=O)c1cscc1-c1ccccc1:

{"bond": "C-O", "radicals_formed": "[CH3] (methyl radical) + [O]C(=O)c1cscc1-c1ccccc1", "enthalpy_of_homolysis_kj_per_mol": 362}
{"bond": "C-O", "radicals_formed": "C[O] (methoxy radical) + O=[C]c1cscc1-c1ccccc1", "enthalpy_of_homolysis_kj_per_mol": 412}
{"bond": "C-H", "radicals_formed": "[CH2]OC(=O)c1cscc1-c1ccccc1 + [H] (hydrogen atom)", "enthalpy_of_homolysis_kj_per_mol": 414}
{"bond": "C-C", "radicals_formed": "CO[C]=O + [c]1cscc1-c1ccccc1", "enthalpy_of_homolysis_kj_per_mol": 449}
{"bond": "C-H", "radicals_formed": "COC(=O)c1cscc1-c1c[c]ccc1 + [H] (hydrogen atom)", "enthalpy_of_homolysis_kj_per_mol": 471}
{"bond": "C-H", "radicals_formed": "COC(=O)c1cscc1-c1cc[c]cc1 + [H] (hydrogen atom)", "enthalpy_of_homolysis_kj_per_mol": 472}
{"bond": "C-H", "radicals_formed": "COC(=O)c1cscc1-c1[c]cccc1 + [H] (hydrogen atom)", "enthalpy_of_homolysis_kj_per_mol": 472}
{"bond": "C-H", "radicals_formed": "COC(=O)c1cs[c]c1-c1ccccc1 + [H] (hydrogen atom)", "enthalpy_of_homolysis_kj_per_mol": 494}
{"bond": "C-H", "radicals_formed": "COC(=O)c1[c]scc1-c1ccccc1 + [H] (hydrogen atom)", "enthalpy_of_homolysis_kj_per_mol": 495}
{"bond": "C-C", "radicals_formed": "COC(=O)c1[c]csc1 + [c]1ccccc1 (phenyl radical)", "enthalpy_of_homolysis_kj_per_mol": 497}

CC(=O)OCC(=O)OCC#N:

{"bond": "C-O", "radicals_formed": "CC(=O)OCC([O])=O + [CH2]C#N", "enthalpy_of_homolysis_kj_per_mol": 327}
{"bond": "C-O", "radicals_formed": "CC([O])=O + [CH2]C(=O)OCC#N", "enthalpy_of_homolysis_kj_per_mol": 345}
{"bond": "C-H", "radicals_formed": "CC(=O)OCC(=O)O[CH]C#N + [H] (hydrogen atom)", "enthalpy_of_homolysis_kj_per_mol": 381}
{"bond": "C-C", "radicals_formed": "[CH2]OC(C)=O + N#CCO[C]=O", "enthalpy_of_homolysis_kj_per_mol": 388}
{"bond": "C-H", "radicals_formed": "CC(=O)O[CH]C(=O)OCC#N + [H] (hydrogen atom)", "enthalpy_of_homolysis_kj_per_mol": 388}
{"bond": "C-C", "radicals_formed": "[CH3] (methyl radical) + N#CCOC(=O)CO[C]=O", "enthalpy_of_homolysis_kj_per_mol": 406}
{"bond": "C-H", "radicals_formed": "[CH2]C(=O)OCC(=O)OCC#N + [H] (hydrogen atom)", "enthalpy_of_homolysis_kj_per_mol": 413}
{"bond": "C-O", "radicals_formed": "CC(=O)OC[C]=O + N#CC[O]", "enthalpy_of_homolysis_kj_per_mol": 419}
{"bond": "C-O", "radicals_formed": "C[C]=O (acetyl radical) + N#CCOC(=O)C[O]", "enthalpy_of_homolysis_kj_per_mol": 428}
{"bond": "C-C", "radicals_formed": "[CH2]OC(=O)COC(C)=O + [C]#N", "enthalpy_of_homolysis_kj_per_mol": 479}

CC(C)c1ccc(Br)cn1:

{"bond": "C-C", "radicals_formed": "[CH3] (methyl radical) + C[CH]c1ccc(Br)cn1", "enthalpy_of_homolysis_kj_per_mol": 322}
{"bond": "C-Br", "radicals_formed": "CC(C)c1cc[c]cn1 + [Br] (bromine atom)", "enthalpy_of_homolysis_kj_per_mol": 344}
{"bond": "C-H", "radicals_formed": "C[C](C)c1ccc(Br)cn1 + [H] (hydrogen atom)", "enthalpy_of_homolysis_kj_per_mol": 360}
{"bond": "C-C", "radicals_formed": "C[CH]C (isopropyl radical) + Brc1cc[c]nc1", "enthalpy_of_homolysis_kj_per_mol": 414}
{"bond": "C-H", "radicals_formed": "[CH2]C(C)c1ccc(Br)cn1 + [H] (hydrogen atom)", "enthalpy_of_homolysis_kj_per_mol": 429}
{"bond": "C-H", "radicals_formed": "CC(C)c1ccc(Br)[c]n1 + [H] (hydrogen atom)", "enthalpy_of_homolysis_kj_per_mol": 452}
{"bond": "C-H", "radicals_formed": "CC(C)c1[c]cc(Br)cn1 + [H] (hydrogen atom)", "enthalpy_of_homolysis_kj_per_mol": 471}
{"bond": "C-H", "radicals_formed": "CC(C)c1c[c]c(Br)cn1 + [H] (hydrogen atom)", "enthalpy_of_homolysis_kj_per_mol": 474}

CC(=O)OCC(=O)N=[N+]=[N-]:

{"bond": "C-N", "radicals_formed": "CC(=O)OC[C]=O + [N]=[N+]=[N-]", "enthalpy_of_homolysis_kj_per_mol": 327}
{"bond": "C-O", "radicals_formed": "CC([O])=O + [CH2]C(=O)N=[N+]=[N-]", "enthalpy_of_homolysis_kj_per_mol": 342}
{"bond": "C-C", "radicals_formed": "[CH2]OC(C)=O + [N-]=[N+]=N[C]=O", "enthalpy_of_homolysis_kj_per_mol": 364}
{"bond": "C-H", "radicals_formed": "CC(=O)O[CH]C(=O)N=[N+]=[N-] + [H] (hydrogen atom)", "enthalpy_of_homolysis_kj_per_mol": 382}
{"bond": "C-C", "radicals_formed": "[CH3] (methyl radical) + [N-]=[N+]=NC(=O)CO[C]=O", "enthalpy_of_homolysis_kj_per_mol": 404}
{"bond": "C-H", "radicals_formed": "[CH2]C(=O)OCC(=O)N=[N+]=[N-] + [H] (hydrogen atom)", "enthalpy_of_homolysis_kj_per_mol": 413}
{"bond": "C-O", "radicals_formed": "C[C]=O (acetyl radical) + [N-]=[N+]=NC(=O)C[O]", "enthalpy_of_homolysis_kj_per_mol": 426}

C#CC1CC(NC(C)=O)CCC1=O:

{"bond": "C-H", "radicals_formed": "C#C[C]1CC(NC(C)=O)CCC1=O + [H] (hydrogen atom)", "enthalpy_of_homolysis_kj_per_mol": 347}
{"bond": "C-C", "radicals_formed": "C#CC1CC(N[C]=O)CCC1=O + [CH3] (methyl radical)", "enthalpy_of_homolysis_kj_per_mol": 371}
{"bond": "C-H", "radicals_formed": "C#CC1CC(NC(C)=O)C[CH]C1=O + [H] (hydrogen atom)", "enthalpy_of_homolysis_kj_per_mol": 388}
{"bond": "C-H", "radicals_formed": "C#CC1C[C](NC(C)=O)CCC1=O + [H] (hydrogen atom)", "enthalpy_of_homolysis_kj_per_mol": 399}
{"bond": "C-N", "radicals_formed": "C#CC1C[CH]CCC1=O + CC([NH])=O", "enthalpy_of_homolysis_kj_per_mol": 402}
{"bond": "C-N", "radicals_formed": "C#CC1CC([NH])CCC1=O + C[C]=O (acetyl radical)", "enthalpy_of_homolysis_kj_per_mol": 404}
{"bond": "C-H", "radicals_formed": "C#CC1CC(NC([CH2])=O)CCC1=O + [H] (hydrogen atom)", "enthalpy_of_homolysis_kj_per_mol": 415}
{"bond": "C-H", "radicals_formed": "C#CC1CC(NC(C)=O)[CH]CC1=O + [H] (hydrogen atom)", "enthalpy_of_homolysis_kj_per_mol": 419}
{"bond": "C-H", "radicals_formed": "C#CC1[CH]C(NC(C)=O)CCC1=O + [H] (hydrogen atom)", "enthalpy_of_homolysis_kj_per_mol": 420}
{"bond": "N-H", "radicals_formed": "C#CC1CC([N]C(C)=O)CCC1=O + [H] (hydrogen atom)", "enthalpy_of_homolysis_kj_per_mol": 449}
{"bond": "C-C", "radicals_formed": "[C]#C + CC(=O)NC1C[CH]C(=O)CC1", "enthalpy_of_homolysis_kj_per_mol": 480}
{"bond": "C-H", "radicals_formed": "[C]#CC1CC(NC(C)=O)CCC1=O + [H] (hydrogen atom)", "enthalpy_of_homolysis_kj_per_mol": 559}

CSc1cnccc1-c1ccccc1:

{"bond": "C-S", "radicals_formed": "[CH3] (methyl radical) + [S]c1cnccc1-c1ccccc1", "enthalpy_of_homolysis_kj_per_mol": 283}
{"bond": "C-S", "radicals_formed": "C[S] + [c]1cnccc1-c1ccccc1", "enthalpy_of_homolysis_kj_per_mol": 356}
{"bond": "C-H", "radicals_formed": "[CH2]Sc1cnccc1-c1ccccc1 + [H] (hydrogen atom)", "enthalpy_of_homolysis_kj_per_mol": 398}
{"bond": "C-H", "radicals_formed": "CSc1cn[c]cc1-c1ccccc1 + [H] (hydrogen atom)", "enthalpy_of_homolysis_kj_per_mol": 450}
{"bond": "C-H", "radicals_formed": "CSc1[c]nccc1-c1ccccc1 + [H] (hydrogen atom)", "enthalpy_of_homolysis_kj_per_mol": 453}
{"bond": "C-H", "radicals_formed": "CSc1cnccc1-c1[c]cccc1 + [H] (hydrogen atom)", "enthalpy_of_homolysis_kj_per_mol": 468}
{"bond": "C-H", "radicals_formed": "CSc1cnccc1-c1c[c]ccc1 + [H] (hydrogen atom)", "enthalpy_of_homolysis_kj_per_mol": 472}
{"bond": "C-H", "radicals_formed": "CSc1cnccc1-c1cc[c]cc1 + [H] (hydrogen atom)", "enthalpy_of_homolysis_kj_per_mol": 472}
{"bond": "C-H", "radicals_formed": "CSc1cnc[c]c1-c1ccccc1 + [H] (hydrogen atom)", "enthalpy_of_homolysis_kj_per_mol": 473}
{"bond": "C-C", "radicals_formed": "CSc1[c]ccnc1 + [c]1ccccc1 (phenyl radical)", "enthalpy_of_homolysis_kj_per_mol": 486}